A relaxed molecule, calculated positions (Å). Atoms in no particular order

atom x y z
C1 0.445 -0.370 2.295
O2 1.794 0.508 0.176
H3 -0.040 -0.733 3.190
N4 0.795 -2.058 -1.834
C5 0.705 -1.172 -1.097
H6 -2.215 -0.588 0.548
C7 0.541 -0.032 -0.154
C8 0.281 1.683 -2.026
C9 -0.131 -0.552 1.108
C10 -0.345 1.029 -0.824
H11 1.396 0.130 2.387
C12 -1.443 -1.256 0.934
H13 2.170 0.842 -0.650
H14 -0.555 1.813 -0.090
H15 -0.385 2.337 -2.611
H16 -1.355 -2.091 0.237
H17 -1.787 -1.643 1.891
H18 -1.306 0.610 -1.127
O19 1.436 1.541 -2.354

SMILES: C=C(C)[C@@](O)(C#N)CC=O